Geometry, calculated (isolated molecules, Å, at the energy minimum):

33
C10H19FN2O
O 2.2057 2.2349 1.2490
C 1.3615 -0.0264 -1.9963
H 2.9768 -0.0971 -0.7646
H 1.9558 -0.3179 1.3362
C -0.9827 -0.7201 1.5623
H -0.5837 -0.0997 -2.9082
C -0.7760 -0.4805 -0.7937
C -0.0556 -0.0774 0.5266
C 1.3867 -0.5528 0.4366
H -3.0498 0.0256 1.3891
F -1.3241 1.8691 1.1941
H 1.0215 1.2314 2.6259
C -0.7159 -1.9912 -1.0717
H -0.9764 -0.1893 2.5121
H 2.2843 1.7148 0.4320
H 1.8425 0.6495 -2.7027
H 0.2789 -2.3526 -1.3144
H -1.0849 -2.5760 -0.2324
H -2.3121 0.8148 -0.5265
C -0.0533 1.4576 0.7599
N -2.1862 -0.1899 -0.5223
H -0.3381 1.3207 -1.9142
H -0.6856 -1.7504 1.7562
H -2.8467 -1.6402 0.8626
C -0.1483 0.2490 -1.9708
H 1.5281 -1.0445 -2.3625
C -2.3809 -0.6561 0.8728
C 0.9381 1.9527 1.8049
H 1.4111 -1.6390 0.3092
H -1.3695 -2.1853 -1.9208
H 0.1387 2.0108 -0.1562
N 2.0059 0.1778 -0.6860
H 0.5342 2.8779 2.2137
SMILES: C[C@]12CCNC[C@]1([C@@H](F)CO)CCN2